Reaction enthalpies from bond strengths, computed (isolated molecules, 298.15 K, bond dissociation enthalpies in kJ/mol, from a machine-learned potential, ±3 kJ/mol)

CC(=O)C(O)C(=O)OCC(F)(F)F + CCl -> CC(C)=O + O=C(OCC(F)(F)F)C(O)Cl: ΔH -9 kJ/mol
  broken: C-C in CC(=O)C(O)C(=O)OCC(F)(F)F 279, C-Cl in CCl 350
  formed: C-C in CC(C)=O 352, C-Cl in O=C(OCC(F)(F)F)C(O)Cl 286